**Computed reaction energies (gas phase, 298.15 K, machine-learned potential, ±0.03 eV)**

reaction: reaction enthalpy (eV), ΔG (eV), log10 K
- CC(=O)NC1CCN1 + C (methane) ⇌ CC (ethane) + O=CNC1CCN1: 0.383, 0.378, -6.4
- CC(=O)NC1CCN1 + ClCl (chlorine) ⇌ CC(=O)NC1CC(Cl)N1 + Cl (hydrogen chloride): -1.468, -1.448, 24.5
- CC(=O)NC1CCN1 + ClCl (chlorine) ⇌ CC(=O)NC1(Cl)CCN1 + Cl (hydrogen chloride): -1.401, -1.373, 23.2
- CC(=O)NC1CCN1 + O (water) ⇌ CC(=O)O (acetic acid) + NC1CCN1: 0.176, 0.141, -2.4